Weakest bonds, computed (isolated molecules, 298.15 K, ±2 kJ/mol)

| molecule | weakest bond | bond dissociation enthalpy (kJ/mol) |
| --- | --- | --- |
| COOCC(=O)CC=O | O-O | 162.2 |
| NCNC(=O)CC(=O)OO | O-O | 196.7 |